Electron affinities of radicals, calculated (gas phase, 298.15 K, from a machine-learned potential, ±2 kJ/mol)

radical	anion	electron affinity (kJ/mol)
[CH2]C(=O)NC(C)(O)OC	[CH2-]C(=O)NC(C)(O)OC	211
[CH2]S(=O)C(C)(O)OC	[CH2-]S(=O)C(C)(O)OC	215
[CH2]C(=O)OC(C)(O)OC	[CH2-]C(=O)OC(C)(O)OC	224
[CH2]S(=O)(=O)C(C)(O)OC	[CH2-]S(=O)(=O)C(C)(O)OC	247
COC(C)(O)[S]	COC(C)(O)[S-]	260
COC(C)([O])OC	COC(C)([O-])OC	288
COC(C)(O)[N]C(C)=O	COC(C)(O)[N-]C(C)=O	320
COC(C)([O])NC(C)=O	COC(C)([O-])NC(C)=O	320